Calculated geometry and vibrations (gas phase, Å, at the energy minimum)

CC#C/C=C\C(=O)CN(C)C, C9H13NO:

24
CC#C/C=C\C(=O)CN(C)C
C -1.3358 4.4558 -2.1110
C -1.3961 3.4171 -1.0916
C -1.3879 2.5297 -0.2703
C -1.4668 1.5338 0.7356
C -0.6181 0.5041 0.9216
C 0.5739 0.2396 0.0874
O 0.9068 0.9420 -0.8463
C 1.4199 -0.9600 0.4869
N 0.6255 -2.1135 0.8635
C 1.4672 -3.1414 1.4491
C -0.0815 -2.6393 -0.2932
H -1.0245 5.4020 -1.6711
H -2.3105 4.6026 -2.5727
H -0.6207 4.1869 -2.8860
H -2.3028 1.6253 1.4192
H -0.8054 -0.1933 1.7253
H 2.1106 -1.1655 -0.3432
H 2.0164 -0.6543 1.3515
H 0.8509 -3.9868 1.7503
H 2.2328 -3.5051 0.7471
H 1.9681 -2.7472 2.3317
H 0.6089 -2.9715 -1.0829
H -0.7359 -1.8753 -0.7112
H -0.6951 -3.4855 0.0103

Harmonic vibrations (cm^-1): 14, 20, 44, 61, 97, 125, 169, 211, 257, 258, 301, 322, 350, 382, 393, 416, 489, 500, 641, 713, 747, 788, 885, 923, 999, 1001, 1051, 1056, 1071, 1075, 1123, 1151, 1155, 1206, 1211, 1250, 1300, 1313, 1378, 1416, 1445, 1447, 1467, 1484, 1487, 1490, 1492, 1505, 1507, 1518, 1631, 1743, 2290, 2948, 2953, 2970, 3047, 3051, 3078, 3079, 3120, 3124, 3126, 3126, 3156, 3206
Zero-point energy: 528 kJ/mol
Entropy at 298.15 K (vibrations below 60 cm^-1 counted as 60): 478.8 J/(mol K)
Rotational constants (GHz): 3.058, 0.435, 0.418

N#CCO[SiH2]c1cccs1, C6H7NOSSi:

17
N#CCO[SiH2]c1cccs1
N 0.8191 0.0321 3.2292
C 1.3412 -0.3672 2.2781
C 1.9595 -0.8773 1.0394
O 1.2403 -1.9491 0.4876
Si -0.3537 -1.8314 0.0608
C -0.6791 -0.1971 -0.7255
C -1.2382 0.9059 -0.1146
C -1.2981 2.0486 -0.9522
C -0.7785 1.8042 -2.1941
S -0.2246 0.1965 -2.3370
H 2.0301 -0.0440 0.3366
H 2.9644 -1.2238 1.2696
H -0.5688 -2.9557 -0.8574
H -1.2157 -1.9159 1.2516
H -1.5890 0.8897 0.9075
H -1.7065 3.0011 -0.6532
H -0.7023 2.4835 -3.0265

Harmonic vibrations (cm^-1): 25, 29, 67, 90, 166, 174, 239, 324, 337, 419, 496, 565, 583, 603, 678, 731, 756, 761, 775, 860, 871, 902, 911, 930, 966, 1032, 1034, 1082, 1110, 1161, 1248, 1300, 1360, 1404, 1443, 1497, 1537, 2270, 2291, 2299, 3045, 3116, 3203, 3226, 3252
Zero-point energy: 306 kJ/mol
Entropy at 298.15 K (vibrations below 60 cm^-1 counted as 60): 433.0 J/(mol K)
Rotational constants (GHz): 1.662, 0.690, 0.582